Geometry, calculated (gas phase, Å, at the energy minimum)

36
C11H16N5O3P
C 0.044 1.574 0.008
H -3.374 -1.852 3.136
H -2.851 -2.944 1.827
C 2.864 2.782 -1.927
C 0.339 -1.746 -1.221
N 1.712 -0.864 -2.938
H -4.151 -1.743 -0.060
O 3.130 2.981 -0.765
H 3.100 4.563 -2.403
C 2.511 1.499 -2.452
O 0.532 -1.017 2.365
C 0.906 -0.013 1.805
H 1.923 -2.613 -2.038
C -4.043 -0.749 0.370
H 2.440 1.500 1.872
H -0.124 1.660 -1.064
N -0.096 -0.881 -0.265
N -1.659 -2.360 -0.721
P -2.467 -0.590 1.294
O 2.858 3.747 -2.860
H -4.864 -0.551 1.059
H 0.726 2.367 0.306
H 0.961 -0.995 -3.604
H -1.650 -2.191 2.906
H -0.904 1.696 0.528
C 0.664 0.213 0.314
N 1.629 -1.684 -1.773
C 1.662 1.079 2.509
H -4.079 -0.006 -0.426
H 0.968 1.884 2.754
C -2.600 -2.049 2.395
H 1.650 0.168 -0.152
C 2.096 0.392 -2.712
H 2.084 0.687 3.429
N -0.574 -2.630 -1.522
C -1.365 -1.315 0.026
SMILES: CC(=O)[C@H](C)n1c(NNC#CC(=O)O)nnc1P(C)C

34
C12H14F2N4O2
C 0.283 -1.067 2.125
H 3.143 0.833 0.849
O -0.429 -0.766 -0.039
F 1.257 -0.850 3.044
O -0.993 1.048 -1.394
H -0.999 -0.941 -1.938
C -5.262 2.679 -0.401
C 0.620 1.163 1.060
N -2.907 2.213 -0.812
H 0.961 1.698 0.177
H 1.084 -2.734 -0.322
C 3.147 -0.160 0.425
H -5.114 3.035 0.615
H 0.591 -0.125 -1.713
H 5.259 -0.132 0.072
F -0.869 -0.588 2.648
H -0.393 1.482 1.290
H 1.265 1.414 1.900
H 5.314 -2.409 -0.897
N -4.171 1.806 -0.768
C 0.633 -0.339 0.825
N -4.349 0.543 -1.075
H -6.173 2.096 -0.472
C -0.419 -0.256 -1.328
C 3.201 -2.716 -0.663
H 3.214 -3.710 -1.085
H 0.173 -2.140 1.971
H -5.292 3.522 -1.085
C 1.961 -0.884 0.323
C 4.349 -0.707 -0.014
C 4.380 -1.985 -0.558
C 2.001 -2.169 -0.225
C -2.310 1.090 -1.184
N -3.156 0.058 -1.350
SMILES: Cn1nnc(OCO[C@](C)(c2ccccc2)C(F)F)n1

24
C7H12O4S
H 2.585 -2.588 -0.032
H -1.910 0.515 -0.239
C -1.141 0.944 0.414
O -2.585 0.428 2.303
C 0.958 -0.074 -0.418
C 0.577 1.139 -1.277
O -0.133 -0.940 1.576
H 1.450 1.675 -1.636
H -2.010 -0.325 2.469
H 0.006 0.804 -2.144
O -0.350 -1.836 -1.802
H -0.952 2.669 -0.924
C -0.327 1.979 -0.362
S 1.004 -1.549 -1.424
H 1.934 0.025 0.060
H -1.006 1.772 2.388
C 1.563 -2.809 -0.328
H -2.443 2.266 1.493
H 1.523 -3.731 -0.902
H 0.899 -2.851 0.531
O 2.000 -1.344 -2.435
C -0.133 -0.157 0.654
H 0.279 2.564 0.334
C -1.787 1.423 1.702
SMILES: CS(=O)(=O)[C@H]1CC[C@H](CO)C1=O

9
C4H3NO
C 0.688 -0.292 -0.357
H -0.691 1.924 -0.552
O -2.145 1.507 0.781
H 1.067 0.442 -1.058
C -0.424 -0.051 0.351
N 2.040 -2.487 -0.158
H -0.827 -0.763 1.057
C 1.430 -1.506 -0.240
C -1.138 1.225 0.177
SMILES: N#C/C=C/C=O

18
C7H6F3NO
H 1.977 -1.038 -1.252
C -0.057 -0.487 0.409
C 2.188 -1.468 -0.285
O -1.243 -0.873 0.947
F -1.473 3.159 -0.777
C -2.030 2.001 -1.137
H 2.415 0.530 0.619
H -3.179 -0.109 0.738
C 1.131 -1.256 0.774
H 2.690 -2.423 -0.289
C -1.486 0.859 -0.360
F -3.350 2.108 -0.942
H 3.135 -0.827 1.617
F -1.826 1.856 -2.448
C 2.451 -0.525 0.840
C -2.154 0.006 0.442
H 0.950 -2.050 1.480
N -0.140 0.537 -0.376
SMILES: FC(F)(F)c1coc(C2CC2)n1

22
C8H10O4
H -0.814 1.379 4.819
H 0.717 1.894 0.884
H -0.969 2.192 0.443
H -0.856 -2.035 -4.277
H 1.059 -1.658 -1.449
C 0.318 -1.072 -2.004
C -0.451 0.440 4.408
C 0.189 0.239 -1.277
O -0.742 1.316 2.249
H -1.300 -0.234 4.315
C -0.324 0.172 0.166
O 1.232 0.336 2.685
C 0.135 0.667 3.051
H 0.300 0.005 5.057
C 0.035 -1.444 -4.447
C -0.292 1.486 0.919
H -0.619 -1.620 -1.899
O -0.738 -0.858 0.635
H 0.354 -1.309 -5.470
C 0.711 -0.906 -3.435
H 1.593 -0.310 -3.630
O 0.461 1.321 -1.744
SMILES: C=CCC(=O)C(=O)COC(C)=O